Reaction enthalpies from bond strengths, calculated (isolated molecules, 298.15 K, bond dissociation enthalpies in kcal/mol, ±0.6 kcal/mol):

N#Cc1cccc(CCCO)c1 + OO → N#Cc1cccc(CCO)c1 + OCO: ΔH -55.9 kcal/mol
  broken: C-C in N#Cc1cccc(CCCO)c1 87.9, O-O in OO 50.1
  formed: C-O in N#Cc1cccc(CCO)c1 95.2, C-O in OCO 98.7

N#Cc1cccc(CCF)c1 + [H][H] → CF + Cc1cccc(C#N)c1: ΔH -7.0 kcal/mol
  broken: C-C in N#Cc1cccc(CCF)c1 80.0, H-H in [H][H] 104.1
  formed: C-H in CF 101.0, C-H in Cc1cccc(C#N)c1 90.1

NC(=O)CCc1cccc(-c2ccccc2)c1 + OO → NC(=O)O + OCCc1cccc(-c2ccccc2)c1: ΔH -65.8 kcal/mol
  broken: C-C in NC(=O)CCc1cccc(-c2ccccc2)c1 89.0, O-O in OO 50.1
  formed: C-O in NC(=O)O 109.2, C-O in OCCc1cccc(-c2ccccc2)c1 95.7